**Enthalpies of homolysis (calculated, gas phase, 298.15 K, some bonds left out, from a machine-learned potential, ±2 kJ/mol)**

ON=C(COC(F)(F)F)B(O)O:

bond	radicals formed	enthalpy of homolysis (kJ/mol)
B-O	O[B]C(COC(F)(F)F)=NO + hydroxyl radical, [OH]	637.7
C-F	ON=C(CO[C](F)F)B(O)O + fluorine atom, [F]	535.9
O-H	[O]B(O)C(COC(F)(F)F)=NO + hydrogen atom, [H]	495.1
C-B	ON=[C]COC(F)(F)F + O[B]O	474.4
C-O	[O]CC(=NO)B(O)O + F[C](F)F	430.1
C-H	ON=C([CH]OC(F)(F)F)B(O)O + hydrogen atom, [H]	356.2
C-O	[CH2]C(=NO)B(O)O + [O]C(F)(F)F	343.7
O-H	[O]N=C(COC(F)(F)F)B(O)O + hydrogen atom, [H]	343.1
N-O	hydroxyl radical, [OH] + [N]=C(COC(F)(F)F)B(O)O	263.5

ON=C(Cc1ccc(F)cc1)B(O)O:

bond	radicals formed	enthalpy of homolysis (kJ/mol)
B-O	O[B]C(Cc1ccc(F)cc1)=NO + hydroxyl radical, [OH]	638.1
C-F	ON=C(Cc1cc[c]cc1)B(O)O + fluorine atom, [F]	530.1
C-H	ON=C(Cc1c[c]c(F)cc1)B(O)O + hydrogen atom, [H]	480.9
C-H	ON=C(Cc1[c]cc(F)cc1)B(O)O + hydrogen atom, [H]	475.3
C-B	ON=[C]Cc1ccc(F)cc1 + O[B]O	472.4
C-C	[CH2]C(=NO)B(O)O + Fc1cc[c]cc1	378.9
C-H	ON=C([CH]c1ccc(F)cc1)B(O)O + hydrogen atom, [H]	355.6
O-H	[O]N=C(Cc1ccc(F)cc1)B(O)O + hydrogen atom, [H]	347.3
N-O	hydroxyl radical, [OH] + [N]=C(Cc1ccc(F)cc1)B(O)O	260.4

ON=C(Cc1ccc(F)cc1)c1ccc(F)cc1:

bond	radicals formed	enthalpy of homolysis (kJ/mol)
C-F	ON=C(Cc1ccc(F)cc1)c1cc[c]cc1 + fluorine atom, [F]	530.3
C-F	ON=C(Cc1cc[c]cc1)c1ccc(F)cc1 + fluorine atom, [F]	529.6
C-H	ON=C(Cc1ccc(F)cc1)c1c[c]c(F)cc1 + hydrogen atom, [H]	481.6
C-H	ON=C(Cc1c[c]c(F)cc1)c1ccc(F)cc1 + hydrogen atom, [H]	481.3
C-H	ON=C(Cc1[c]cc(F)cc1)c1ccc(F)cc1 + hydrogen atom, [H]	472.0
C-C	ON=[C]Cc1ccc(F)cc1 + Fc1cc[c]cc1	469.6
C-H	ON=C(Cc1ccc(F)cc1)c1[c]cc(F)cc1 + hydrogen atom, [H]	469.2
C-C	[CH2]C(=NO)c1ccc(F)cc1 + Fc1cc[c]cc1	382.9
C-H	ON=C([CH]c1ccc(F)cc1)c1ccc(F)cc1 + hydrogen atom, [H]	363.3
O-H	[O]N=C(Cc1ccc(F)cc1)c1ccc(F)cc1 + hydrogen atom, [H]	352.1
C-C	ON=[C]c1ccc(F)cc1 + [CH2]c1ccc(F)cc1	348.1
N-O	hydroxyl radical, [OH] + [N]=C(Cc1ccc(F)cc1)c1ccc(F)cc1	262.4

ON=C(Cc1ccccc1)Cc1ccco1:

bond	radicals formed	enthalpy of homolysis (kJ/mol)
C-H	ON=C(Cc1ccccc1)Cc1[c]cco1 + hydrogen atom, [H]	503.0
C-H	ON=C(Cc1ccccc1)Cc1cc[c]o1 + hydrogen atom, [H]	501.3
C-H	ON=C(Cc1ccccc1)Cc1c[c]co1 + hydrogen atom, [H]	501.2
C-H	ON=C(Cc1[c]cccc1)Cc1ccco1 + hydrogen atom, [H]	473.3
C-H	ON=C(Cc1cc[c]cc1)Cc1ccco1 + hydrogen atom, [H]	472.2
C-H	ON=C(Cc1c[c]ccc1)Cc1ccco1 + hydrogen atom, [H]	470.8
C-C	[CH2]C(Cc1ccccc1)=NO + [c]1ccco1	417.7
C-C	[CH2]C(Cc1ccco1)=NO + phenyl radical, [c]1ccccc1	383.7
C-C	ON=[C]Cc1ccco1 + benzyl radical, [CH2]c1ccccc1	364.7
O-H	[O]N=C(Cc1ccccc1)Cc1ccco1 + hydrogen atom, [H]	355.1
C-C	ON=[C]Cc1ccccc1 + [CH2]c1ccco1	347.3
C-H	ON=C([CH]c1ccccc1)Cc1ccco1 + hydrogen atom, [H]	347.1
C-H	ON=C([CH]c1ccco1)Cc1ccccc1 + hydrogen atom, [H]	333.7
N-O	hydroxyl radical, [OH] + [N]=C(Cc1ccccc1)Cc1ccco1	258.6

ON=C(Cl)CS:

bond	radicals formed	enthalpy of homolysis (kJ/mol)
C-C	ON=[C]Cl + [CH2]S	390.6
C-Cl	ON=[C]CS + chlorine atom, [Cl]	380.7
S-H	ON=C(Cl)C[S] + hydrogen atom, [H]	367.1
O-H	[O]N=C(Cl)CS + hydrogen atom, [H]	365.9
C-H	ON=C(Cl)[CH]S + hydrogen atom, [H]	347.4
N-O	hydroxyl radical, [OH] + [N]=C(Cl)CS	265.5
C-S	[CH2]C(Cl)=NO + sulfanyl radical, [SH]	259.7

ON=C(F)CCl:

bond	radicals formed	enthalpy of homolysis (kJ/mol)
C-F	ON=[C]CCl + fluorine atom, [F]	506.3
C-C	ON=[C]F + [CH2]Cl	418.7
O-H	[O]N=C(F)CCl + hydrogen atom, [H]	372.9
C-H	ON=C(F)[CH]Cl + hydrogen atom, [H]	368.6
C-Cl	[CH2]C(F)=NO + chlorine atom, [Cl]	288.7
N-O	hydroxyl radical, [OH] + [N]=C(F)CCl	275.4

ON=C(O)CC1CO1:

bond	radicals formed	enthalpy of homolysis (kJ/mol)
C-O	ON=[C]CC1CO1 + hydroxyl radical, [OH]	470.7
C-C	O[C]=NO + [CH2]C1CO1	439.4
C-H	ON=C(O)CC1[CH]O1 + hydrogen atom, [H]	435.5
C-H	ON=C(O)C[C]1CO1 + hydrogen atom, [H]	432.8
O-H	[O]N=C(O)CC1CO1 + hydrogen atom, [H]	382.2
C-H	ON=C(O)[CH]C1CO1 + hydrogen atom, [H]	370.5
C-C	[CH2]C(O)=NO + [CH]1CO1	359.1
O-H	[O]C(CC1CO1)=NO + hydrogen atom, [H]	352.1
N-O	hydroxyl radical, [OH] + [N]=C(O)CC1CO1	281.8

ON=C(O)CCF:

bond	radicals formed	enthalpy of homolysis (kJ/mol)
C-F	[CH2]CC(O)=NO + fluorine atom, [F]	471.8
C-O	ON=[C]CCF + hydroxyl radical, [OH]	469.7
C-C	O[C]=NO + [CH2]CF	451.5
C-H	ON=C(O)C[CH]F + hydrogen atom, [H]	419.5
O-H	[O]N=C(O)CCF + hydrogen atom, [H]	382.8
C-H	ON=C(O)[CH]CF + hydrogen atom, [H]	381.2
O-H	[O]C(CCF)=NO + hydrogen atom, [H]	374.3
C-C	[CH2]C(O)=NO + [CH2]F	341.2
N-O	hydroxyl radical, [OH] + [N]=C(O)CCF	282.4